**Computed vibrations (gas phase, harmonic)**

N#Cc1cccc(Cl)c1, C7H4ClN:

Frequencies (harmonic, cm-1): 133, 134, 192, 295, 385, 417, 454, 460, 560, 593, 692, 692, 805, 858, 908, 932, 1001, 1016, 1105, 1122, 1186, 1222, 1292, 1336, 1448, 1510, 1617, 1642, 2284, 3202, 3216, 3221, 3223
Zero-point energy: 2.427 eV
Entropy at 298.15 K (vibrations below 60 cm^-1 counted as 60): 359.6 J/(mol K)
Rotational constants (GHz): 2.795, 0.891, 0.675

N#Cc1cccc(Oc2ccccc2)c1, C13H9NO:

Frequencies (harmonic, cm-1): 15, 37, 65, 139, 146, 216, 244, 319, 380, 392, 419, 458, 467, 490, 555, 579, 600, 623, 645, 696, 704, 721, 781, 807, 841, 845, 899, 920, 923, 963, 984, 996, 1004, 1016, 1020, 1043, 1095, 1103, 1164, 1172, 1181, 1184, 1243, 1295, 1299, 1323, 1348, 1350, 1464, 1491, 1522, 1529, 1630, 1639, 1648, 1652, 2282, 3188, 3194, 3199, 3203, 3210, 3213, 3216, 3216, 3221
Zero-point energy: 4.986 eV
Entropy at 298.15 K (vibrations below 60 cm^-1 counted as 60): 453.7 J/(mol K)
Rotational constants (GHz): 1.106, 0.371, 0.306

NC(=O)c1cccc(-c2ccc(Cl)cc2)c1, C13H10ClNO:

Frequencies (harmonic, cm-1): 42, 50, 55, 86, 144, 160, 216, 246, 271, 333, 355, 369, 411, 417, 427, 471, 493, 533, 541, 586, 623, 644, 670, 707, 728, 746, 762, 821, 842, 842, 854, 934, 948, 969, 985, 998, 1016, 1033, 1059, 1096, 1120, 1123, 1125, 1147, 1191, 1202, 1283, 1306, 1314, 1330, 1347, 1379, 1424, 1470, 1514, 1540, 1611, 1625, 1634, 1646, 1656, 1758, 3182, 3187, 3190, 3191, 3203, 3206, 3214, 3215, 3601, 3734
Zero-point energy: 5.403 eV
Entropy at 298.15 K (vibrations below 60 cm^-1 counted as 60): 488.6 J/(mol K)
Rotational constants (GHz): 1.299, 0.192, 0.171

NC(=O)c1cccc(C(=O)O)c1, C8H7NO3:

Frequencies (harmonic, cm-1): 48, 55, 131, 141, 180, 256, 327, 340, 388, 416, 432, 480, 539, 558, 603, 626, 639, 693, 728, 742, 795, 842, 868, 946, 970, 1017, 1018, 1088, 1114, 1128, 1149, 1186, 1220, 1313, 1348, 1379, 1402, 1473, 1521, 1629, 1635, 1658, 1760, 1799, 3198, 3203, 3215, 3224, 3606, 3740, 3780
Zero-point energy: 3.877 eV
Entropy at 298.15 K (vibrations below 60 cm^-1 counted as 60): 423.8 J/(mol K)
Rotational constants (GHz): 1.875, 0.586, 0.449

NC(=O)c1cccc(Cl)c1, C7H6ClNO:

Frequencies (harmonic, cm-1): 54, 138, 160, 200, 307, 360, 378, 405, 423, 467, 527, 568, 626, 688, 698, 760, 822, 836, 907, 943, 1006, 1016, 1089, 1104, 1126, 1164, 1181, 1297, 1336, 1384, 1448, 1515, 1621, 1628, 1647, 1762, 3199, 3205, 3216, 3222, 3600, 3732
Zero-point energy: 3.209 eV
Entropy at 298.15 K (vibrations below 60 cm^-1 counted as 60): 389.2 J/(mol K)
Rotational constants (GHz): 2.232, 0.707, 0.543

NC(=O)c1cccc(O)c1, C7H7NO2:

Frequencies (harmonic, cm-1): 58, 149, 188, 234, 353, 364, 367, 401, 429, 489, 527, 552, 586, 622, 695, 730, 762, 813, 902, 912, 931, 990, 1016, 1092, 1108, 1133, 1180, 1202, 1286, 1346, 1352, 1388, 1490, 1538, 1626, 1649, 1658, 1756, 3183, 3190, 3203, 3215, 3602, 3735, 3839
Zero-point energy: 3.586 eV
Entropy at 298.15 K (vibrations below 60 cm^-1 counted as 60): 382.3 J/(mol K)
Rotational constants (GHz): 2.668, 0.951, 0.709